**Electron affinities of radicals (calculated, gas phase, 298.15 K, ±2 kJ/mol)**

{"radical": "O=C[C]1CCCC(C(=O)O)C1", "anion": "O=C[C-]1CCCC(C(=O)O)C1", "electron_affinity_kj_per_mol": 180}
{"radical": "O=CC1CCC[C](C(=O)O)C1", "anion": "O=CC1CCC[C-](C(=O)O)C1", "electron_affinity_kj_per_mol": 179}
{"radical": "[O]C(=O)C1CCCC(C=O)C1", "anion": "O=CC1CCCC(C(=O)[O-])C1", "electron_affinity_kj_per_mol": 361}
{"radical": "[O]C(=O)COC(=O)CCc1ccccc1", "anion": "O=C([O-])COC(=O)CCc1ccccc1", "electron_affinity_kj_per_mol": 382}
{"radical": "O=C(O)[CH]OC(=O)CCc1ccccc1", "anion": "O=C(O)[CH-]OC(=O)CCc1ccccc1", "electron_affinity_kj_per_mol": 202}
{"radical": "O=C(O)COC(=O)[CH]Cc1ccccc1", "anion": "O=C(O)COC(=O)[CH-]Cc1ccccc1", "electron_affinity_kj_per_mol": 257}
{"radical": "FC1=C(Br)[N]N=C1", "anion": "Fc1cn[n-]c1Br", "electron_affinity_kj_per_mol": 328}